Relaxed molecules, computed positions (Å). Atoms in no particular order

H1: at (1.137, 1.887, -1.234)
C2: at (1.971, -0.763, -2.864)
H3: at (-0.936, -0.343, -0.783)
C4: at (-1.567, -0.878, 2.051)
H5: at (-1.657, -1.766, 2.669)
O6: at (-0.826, 1.379, 0.440)
H7: at (-2.052, -0.032, 2.538)
C8: at (-0.113, -0.559, 1.854)
H9: at (1.191, 0.995, 1.047)
H10: at (2.556, -1.505, -3.347)
C11: at (1.318, 0.092, -2.320)
C12: at (0.506, 1.092, -1.634)
H13: at (-2.076, -1.023, 1.100)
H14: at (-0.189, 1.551, -2.339)
C15: at (0.237, 0.514, 0.870)
C16: at (-0.278, 0.473, -0.504)
O17: at (0.777, -1.116, 2.455)

SMILES: C#CC[C@@H]1O[C@H]1C(C)=O


H1: at (-4.404, -1.303, -0.006)
H2: at (-3.002, -2.328, -0.371)
C3: at (-3.374, -1.527, 0.269)
C4: at (3.503, 0.286, -0.765)
H5: at (0.550, 1.965, 2.765)
C6: at (0.418, 0.167, 0.056)
H7: at (-0.839, 0.934, 2.371)
H8: at (-0.641, -1.164, 1.359)
H9: at (-3.333, 0.486, -2.050)
H10: at (3.638, -0.635, -1.332)
H11: at (-0.584, -1.631, -0.348)
H12: at (2.087, 1.914, -0.674)
H13: at (0.766, 0.208, 2.727)
H14: at (4.361, 0.932, -0.951)
N15: at (1.099, 0.052, -1.012)
C16: at (-2.349, 0.161, -1.715)
P17: at (-2.363, -0.002, 0.111)
H18: at (-3.371, -1.866, 1.304)
H19: at (-1.620, 0.915, -2.009)
C20: at (3.472, -0.061, 0.655)
H21: at (-2.094, -0.780, -2.203)
H22: at (2.291, 1.181, -2.272)
C23: at (-0.695, -0.791, 0.336)
C24: at (0.240, 1.048, 2.276)
N25: at (3.413, -0.336, 1.777)
C26: at (2.205, 0.972, -1.208)
O27: at (0.625, 1.198, 0.911)

SMILES: CO/C(CP(C)C)=N\CCC#N


C1: at (0.086, 1.384, 1.744)
H2: at (0.807, 1.995, 1.201)
C3: at (1.579, -0.600, 1.563)
H4: at (1.692, -1.622, 1.206)
C5: at (0.634, 0.524, -1.117)
C6: at (0.347, 0.309, -2.598)
H7: at (-0.679, -1.954, 2.099)
N8: at (-0.217, -1.663, -0.512)
H9: at (2.323, 0.023, 1.068)
H10: at (-0.577, -1.782, -1.451)
H11: at (0.538, 1.587, -0.891)
O12: at (-1.603, 0.264, -0.232)
C13: at (0.158, -0.086, 1.330)
H14: at (-1.833, -0.609, 2.034)
C15: at (-0.798, -0.879, 2.229)
H16: at (-0.852, -2.175, 0.086)
H17: at (-0.910, 1.789, 1.576)
H18: at (0.471, -0.743, -2.856)
H19: at (1.798, -0.577, 2.632)
H20: at (-1.120, 1.706, -2.909)
H21: at (0.322, 1.470, 2.805)
N22: at (-1.030, 0.698, -2.942)
H23: at (-1.251, 0.418, -3.887)
H24: at (1.094, 0.859, -3.179)
H25: at (-0.573, -0.660, 3.274)
H26: at (-1.800, 0.336, -1.179)
H27: at (1.671, 0.239, -0.941)
C28: at (-0.275, -0.254, -0.154)

SMILES: CC(C)(C)[C@@](N)(O)CCN


H1: at (0.402, 4.289, 0.258)
C2: at (-2.503, -0.302, -0.155)
C3: at (-0.830, -2.031, 0.584)
O4: at (-0.565, 2.588, -0.197)
C5: at (1.110, -4.585, -1.297)
H6: at (0.619, -3.534, 1.100)
C7: at (-0.525, -2.920, -2.040)
C8: at (0.203, -3.512, -1.006)
C9: at (3.531, 4.051, 1.907)
O10: at (-1.928, 0.959, -0.553)
C11: at (0.383, 3.272, 0.637)
C12: at (1.756, 2.626, 0.523)
C13: at (-1.564, -1.437, -0.440)
N14: at (1.842, -5.452, -1.532)
C15: at (0.050, -3.068, 0.308)
H16: at (-2.762, -0.260, 0.900)
C17: at (-1.404, -1.889, -1.750)
H18: at (4.235, 4.622, 2.459)
H19: at (-0.940, -1.667, 1.596)
H20: at (1.708, 1.606, 0.905)
H21: at (-1.971, -1.427, -2.549)
H22: at (-0.400, -3.274, -3.052)
O23: at (-0.805, 1.014, 1.409)
C24: at (-1.069, 1.474, 0.328)
C25: at (2.744, 3.392, 1.276)
H26: at (-3.403, -0.382, -0.757)
H27: at (0.037, 3.265, 1.667)
H28: at (2.045, 2.580, -0.527)

SMILES: C#CCCOC(=O)OCc1ccc(C#N)cc1


H1: at (-2.290, 0.111, -1.421)
H2: at (0.904, -1.118, 2.116)
C3: at (-2.236, 1.008, -2.025)
H4: at (1.832, -4.765, -0.706)
C5: at (-2.202, 2.460, 0.015)
H6: at (-2.220, 0.886, -3.098)
O7: at (1.604, 0.120, -0.590)
H8: at (0.427, 2.151, -0.860)
C9: at (-0.919, 3.137, 0.502)
H10: at (-0.139, -3.870, 1.463)
C11: at (0.334, 2.338, 0.209)
H12: at (1.124, -2.626, -1.815)
C13: at (0.550, -1.249, 1.090)
H14: at (1.713, 3.978, 0.274)
C15: at (0.620, -2.956, -0.910)
H16: at (-2.336, 1.514, 0.541)
C17: at (1.177, -2.459, 0.442)
H18: at (-3.048, 3.099, 0.276)
H19: at (-0.807, 4.112, 0.021)
C20: at (0.848, -4.401, -0.415)
H21: at (-0.983, 3.315, 1.577)
C22: at (-2.197, 2.214, -1.461)
O23: at (0.152, 1.055, 0.856)
H24: at (2.465, 2.395, 0.502)
C25: at (1.590, 2.998, 0.734)
C26: at (0.847, 0.026, 0.341)
C27: at (0.862, -3.852, 1.029)
H28: at (-0.445, -2.733, -0.991)
H29: at (-2.135, 3.092, -2.098)
H30: at (1.565, -4.280, 1.739)
H31: at (2.255, -2.320, 0.359)
H32: at (0.104, -5.152, -0.666)
H33: at (-0.535, -1.361, 1.154)
H34: at (1.522, 3.130, 1.814)

SMILES: C=CCC[C@@H](C)OC(=O)CC1CCC1


C1: at (-0.045, 0.179, -0.298)
H2: at (0.446, 0.038, -1.248)
C3: at (0.701, 0.856, 0.806)
O4: at (-1.150, -3.189, -0.235)
H5: at (-1.969, 0.964, 0.446)
O6: at (-1.016, -1.885, -1.966)
H7: at (-0.987, -1.227, 1.176)
N8: at (-1.050, -2.093, -0.761)
H9: at (-2.007, 0.339, -1.298)
H10: at (2.708, 0.465, 0.212)
O11: at (0.188, 1.008, 1.894)
C12: at (-1.541, 0.342, -0.325)
H13: at (2.520, 1.829, 1.344)
H14: at (2.069, 1.991, -0.374)
C15: at (-0.960, -0.940, 0.139)
C16: at (2.092, 1.323, 0.487)

SMILES: CC(=O)[C@@H]1C[C@H]1[N+](=O)[O-]


C1: at (-0.620, 0.566, 0.523)
C2: at (-0.247, 3.031, 0.548)
H3: at (1.966, -0.223, 0.581)
H4: at (-1.118, 1.813, -1.074)
C5: at (-0.827, -0.673, -0.247)
H6: at (-0.970, 3.838, 0.439)
O7: at (1.007, 0.325, -1.946)
C8: at (-1.516, -2.900, -0.038)
H9: at (-0.230, 0.463, 1.528)
C10: at (-0.731, 1.761, -0.062)
C11: at (-1.540, -4.074, 0.581)
H12: at (-1.876, -2.753, -1.050)
S13: at (0.710, -0.984, -1.294)
C14: at (1.066, 3.564, -0.033)
H15: at (-1.608, -0.565, -1.004)
H16: at (2.824, -1.444, -0.394)
H17: at (1.522, -1.963, 0.714)
O18: at (1.753, 2.790, -0.877)
H19: at (1.319, 1.944, -1.106)
H20: at (-1.173, -4.183, 1.590)
O21: at (1.479, 4.645, 0.290)
H22: at (-0.068, 2.902, 1.615)
O23: at (-1.050, -1.772, 0.588)
C24: at (1.873, -1.172, 0.056)
H25: at (-1.945, -4.931, 0.070)

SMILES: C=CO[C@@H](/C=C/CC(=O)O)[S@](C)=O